Calculated tautomers (gas phase, 298.15 K, ±2 kJ/mol):

tautomer A: tautomer B | ΔH (A to B) (kJ/mol) | ΔG (A to B) (kJ/mol) | B at equilibrium (%)
CC(=O)c1cocc1CO: C=C(O)c1cocc1CO | 57.1 | 60.4 | <1
COC(=O)CC(=O)Nc1cccc(C(C)C)c1: COC(O)=CC(O)=Nc1cccc(C(C)C)c1 | 94.7 | 98.0 | <1
COC(=O)CC(=O)Nc1cccc(C(C)C)c1: COC(=O)CC(O)=Nc1cccc(C(C)C)c1 | 53.3 | 54.5 | <1
COC(=O)CC(=O)Nc1cccc(C(C)C)c1: COC(=O)C=C(O)Nc1cccc(C(C)C)c1 | 40.7 | 43.9 | <1
COC(=O)CC(=O)Nc1cccc(C(C)C)c1: COC(O)=CC(=O)Nc1cccc(C(C)C)c1 | 45.6 | 48.6 | <1
COC(=O)CNS(C)(=O)=O: COC(O)=CNS(C)(=O)=O | 89.9 | 91.1 | <1
COC(=O)COC(=O)CN: COC(O)=COC(=O)CN | 118.3 | 116.8 | <1
COC(=O)COC(=O)CN: COC(O)=COC(O)=CN | 217.8 | 219.9 | <1
COC(=O)COC(=O)CN: COC(O)=COC(O)C=N | 191.1 | 195.7 | <1
COC(=O)COC(=O)CN: COC(=O)COC(O)=CN | 101.1 | 104.5 | <1
CC(=O)Oc1cccc(C(=O)OCC#N)c1: C=C(O)Oc1cccc(C(=O)OCC#N)c1 | 103.4 | 105.2 | <1
CS(=O)(=O)C1CC(C(F)(F)F)C(=O)O1: CS(=O)(=O)C1CC(C(F)(F)F)=C(O)O1 | 88.9 | 88.3 | <1
Fc1ccc2nc(C3CC3)[nH]c2c1: Fc1ccc2[nH]c(C3CC3)nc2c1 | 0.3 | 0.5 | 45
CC(=O)Oc1cccc(C=CCS(C)(=O)=O)c1: C=C(O)Oc1cccc(C=CCS(C)(=O)=O)c1 | 106.1 | 108.2 | <1
COC(=O)C(F)Cc1ccc(N)cc1: COC(O)=C(F)Cc1ccc(N)cc1 | 115.3 | 113.0 | <1
C=CCN(C)C(=O)CCl: C=CCN(C)C(O)=CCl | 84.8 | 86.2 | <1
C=CC(CC)OC(=O)CCC#N: C=CC(CC)OC(O)=CCC#N | 105.7 | 107.5 | <1
C=C(C)C=C=CCCC(=O)O: C=C(C)C=C=CCC=C(O)O | 108.8 | 105.6 | <1